Electron affinities of radicals (calculated, isolated molecules, 298.15 K, from a machine-learned potential, ±2 kJ/mol):

{"radical": "NC(=O)[CH]OCBr", "anion": "NC(=O)[CH-]OCBr", "electron_affinity_kj_per_mol": 167.0}
{"radical": "CC(=O)[CH]OC(=O)c1cccc(Br)c1", "anion": "CC(=O)[CH-]OC(=O)c1cccc(Br)c1", "electron_affinity_kj_per_mol": 213.1}
{"radical": "[CH2]C(=O)COC(=O)c1cccc(Br)c1", "anion": "[CH2-]C(=O)COC(=O)c1cccc(Br)c1", "electron_affinity_kj_per_mol": 222.2}
{"radical": "CC(C)COC(=O)NC[O]", "anion": "CC(C)COC(=O)NC[O-]", "electron_affinity_kj_per_mol": 238.7}
{"radical": "CN(CC[O])C(=O)CCO", "anion": "CN(CC[O-])C(=O)CCO", "electron_affinity_kj_per_mol": 239.3}
{"radical": "CN(CCO)C(=O)CC[O]", "anion": "CN(CCO)C(=O)CC[O-]", "electron_affinity_kj_per_mol": 243.0}
{"radical": "C=CC[CH]C(=O)SCOC(F)(F)F", "anion": "C=CC[CH-]C(=O)SCOC(F)(F)F", "electron_affinity_kj_per_mol": 250.5}
{"radical": "[CH2]S(=O)(=O)c1cc(C#CC)on1", "anion": "[CH2-]S(=O)(=O)c1cc(C#CC)on1", "electron_affinity_kj_per_mol": 257.4}
{"radical": "CC(C)COC(=O)[N]CO", "anion": "CC(C)COC(=O)[N-]CO", "electron_affinity_kj_per_mol": 289.2}
{"radical": "[NH]C(=O)COCBr", "anion": "[NH-]C(=O)COCBr", "electron_affinity_kj_per_mol": 329.9}